Geometry (calculated, gas phase, Å, at the energy minimum):

39
C10H22BNO4Si
H 5.2585 -1.6776 -1.6998
H -2.8859 -2.0438 0.5090
H -0.9226 1.7523 2.8596
H 1.9618 -2.9680 -0.9514
C 1.8022 0.8035 -1.0016
H -2.7870 3.2306 -1.6187
H -3.8065 1.0533 0.3205
C -2.7229 1.1712 0.1507
C 4.1945 -1.8940 -1.7091
C -2.6825 -1.5846 1.4777
H -4.1118 3.3837 -0.4593
C 0.4410 1.2727 -1.4592
C -0.0638 -0.3465 0.5193
H 0.7082 1.7091 0.6514
H -3.6381 -1.4220 1.9781
H 3.8859 -2.0649 -2.7426
H -1.0175 0.1751 3.6360
O 2.5975 -3.5388 -0.4960
O 4.9167 -3.9006 -0.3671
H 0.5640 -0.8172 1.2841
O 1.5645 -1.4015 -1.8933
H -2.5488 0.8621 -0.8856
H 2.5827 1.5338 -0.8592
B 3.8604 -3.1634 -0.8066
C -1.5241 0.8452 2.9397
C -3.0233 3.4620 -0.5801
N -2.2831 2.5593 0.2873
H 4.6241 -4.6750 0.1193
H -2.1127 -2.3019 2.0702
O 3.5839 -0.6569 -1.2486
Si -1.7452 0.0175 1.2761
H -2.4845 1.1153 3.3831
H -2.7226 4.4904 -0.3865
H 0.3347 2.3184 -1.7022
H -0.1919 -1.0881 -0.2721
H -0.0891 0.5783 -2.0962
C 2.2724 -0.5210 -1.4368
C 0.6134 0.8803 -0.0382
H -2.4027 2.8517 1.2480
SMILES: CNC[Si](C)(C)C[C@@H]1C[C@@H]1C(=O)OCB(O)O

33
C11H19NSSi
C -1.0875 1.6825 -0.2099
C -0.2901 1.2805 0.8651
C 0.2735 -1.2067 -1.3883
H -0.2143 -1.5754 -4.0030
H -3.0383 2.2983 -0.8485
H 1.5829 1.5112 -0.1399
H 0.8191 -3.0770 1.2189
H 1.6302 -0.5243 -2.7434
H 0.2743 -2.2750 -1.6620
C -3.0005 1.8919 1.2512
H -0.6484 1.7404 -1.1975
H 1.7275 1.0643 1.5579
H 1.3461 -1.8910 2.4111
H 0.1978 0.0832 -4.4927
H 3.7550 -1.0676 0.6176
Si 1.3289 -0.9068 0.1373
C 1.1438 0.8973 0.6491
H -0.7612 -0.9650 -1.1235
N 0.6673 -0.3372 -2.4963
H -1.9047 0.9752 4.5815
C -0.8670 1.1896 2.1321
H -0.2550 0.8832 2.9719
S -2.9820 1.4007 3.9153
H -0.2948 -1.8225 1.7672
C 3.1269 -1.2371 -0.2583
H -4.0457 2.1266 1.3992
H 3.2778 -2.2689 -0.5798
C -2.2128 1.4932 2.3295
C -2.4286 1.9860 -0.0119
H 3.4887 -0.5799 -1.0511
C -0.1692 -0.5299 -3.6716
H -1.1850 -0.2115 -3.4375
C 0.7453 -2.0282 1.5104
SMILES: CNC[Si](C)(C)Cc1cccc(S)c1

31
C9H13N5O3Si
C 2.1208 -1.6170 -0.3050
O -0.5587 -3.0734 -0.7155
N 0.6291 1.7397 1.9679
O -0.5711 -2.8815 -2.8825
O -3.6038 -0.0852 -3.9705
N -0.7273 -2.4496 -1.7555
N -2.0413 1.6629 -1.4473
N -2.7964 -1.0986 -3.5268
C 0.0632 -1.5283 2.0450
C -2.1226 -0.5517 -2.5391
H 2.4502 -1.0962 -1.2053
H -0.3250 -2.5108 1.7856
H -0.7448 1.7961 0.1117
H 2.9791 -1.6842 0.3661
H 0.5707 3.4962 3.1026
H 1.6957 1.5807 0.1871
H 1.8323 -2.6294 -0.5782
H 2.2155 2.8706 2.8515
C -1.1403 1.1438 -0.6583
H 1.3425 3.6469 1.5250
H -0.7501 -0.9489 2.4847
C -1.1502 -1.0530 -1.6311
C -0.6311 -0.2282 -0.6806
H 0.4074 1.1839 2.7828
Si 0.7626 -0.6715 0.5492
N -3.4475 1.0754 -3.2829
H 0.8388 -1.6529 2.8034
C 1.5039 0.9769 1.0814
C 1.2275 2.9981 2.3926
H 2.4964 0.7886 1.5239
C -2.5255 0.8006 -2.3819
SMILES: CNC[Si](C)(C)c1cnc2nonc2c1[N+](=O)[O-]

37
C10H18N4O4Si
H -1.7176 -3.4445 3.8749
H 1.7672 -3.4653 1.1584
C -0.6351 -0.1451 -1.2404
C -0.1371 -2.3792 -0.1349
C -0.0977 4.0107 -3.3263
C -1.7230 -1.9309 -1.9296
H 0.5650 2.0754 1.8863
H 2.8245 1.6447 -0.2077
O -0.4092 -3.5407 -0.0292
H 0.5754 3.5604 -0.8154
H -1.0965 3.0537 -0.9963
H -2.0400 -2.9558 -1.9983
N -2.1505 -0.9362 -2.6385
N 0.1853 2.7350 -2.6877
N -1.4632 0.1931 -2.1999
O 0.7986 -1.7279 0.5572
H 2.2899 -1.9315 1.8909
H 0.1216 0.3646 1.9381
C -1.4645 -2.3888 3.8449
H 0.6173 4.7566 -2.9783
Si 0.4271 1.1833 -0.3999
O 0.9070 -3.5330 3.6450
C -0.0600 2.7789 -1.2502
H -0.4261 2.0272 -3.0774
C 2.2359 0.8609 -0.6883
H 2.4421 0.9039 -1.7578
C 0.5545 -2.7973 2.7637
H 0.0145 3.9133 -4.4043
H -0.9749 -2.1067 4.7725
H 2.5664 -0.1010 -0.3023
N -0.7677 -1.5163 -1.0317
H -2.3455 -1.7834 3.6712
H -1.0821 1.5783 1.5061
C 1.4333 -2.5138 1.5632
O -0.5957 -2.1277 2.7304
C -0.0322 1.2997 1.4032
H -1.1073 4.3853 -3.1115
SMILES: CNC[Si](C)(C)c1nncn1C(=O)OCC(=O)OC